**Geometry (computed, isolated molecules, Å, at the energy minimum)**

20
C5H11BrO3
H 1.9074 1.3481 0.2971
H 0.1887 1.4161 -0.1378
H -0.9848 -0.1925 3.0558
C 0.5631 0.6438 1.8325
H 0.4696 1.6277 2.2945
C 0.9471 0.8303 0.3820
C -0.7371 -0.1139 1.9949
H -1.2130 -0.5800 -1.0482
H 1.3512 0.0998 2.3549
C -0.9755 -0.4762 -2.1018
O 1.0542 -0.4614 -0.2103
Br -1.0686 -2.3199 -2.8177
H -2.5919 0.1695 1.4572
O 0.2419 0.1200 -2.3262
H -1.7282 0.0753 -2.6482
C 1.3109 -0.4261 -1.5713
O -1.7525 0.6023 1.2956
H 1.4876 -1.4560 -1.8775
H -0.6314 -1.1208 1.5859
H 2.1614 0.2137 -1.8112

Structure: OCCCOCOCBr

22
C5H9O7P
C 0.1915 1.2702 1.3877
O 0.7199 0.3187 2.1799
H 2.1114 -1.1055 2.3589
C 0.2373 -1.6636 -1.5378
H -0.9372 1.9178 3.0823
C 1.7027 -0.4967 1.5627
H -1.8600 1.3058 1.6957
H -0.1725 -2.5915 -1.1424
H -2.8832 -0.8346 -2.6912
O -1.9414 -0.9872 -2.8117
O -0.4868 0.8709 -2.1149
C -1.0049 1.9112 1.9992
H -1.1230 2.9144 1.6039
H 0.6024 -1.8059 -2.5514
H -0.0685 1.3744 -1.3934
O 0.6454 1.5230 0.2948
H 2.4561 0.0995 1.0570
O 2.3909 -0.7053 -1.0621
O -1.8673 -0.3433 -0.3187
O 1.0401 -1.3320 0.6411
C 1.3636 -1.1784 -0.6720
P -1.1164 -0.4619 -1.5674

Structure: CC(=O)OCOC(=O)CP(=O)(O)O

32
C10H19N3
H -1.4331 -2.3728 0.6844
N 1.1924 -0.9790 3.0546
H -2.6364 -2.2305 -1.3960
H 0.4695 0.2495 -1.2186
C -1.5489 -2.3064 -1.4415
H 2.1847 3.0776 0.4891
H 0.7577 -2.8619 0.3599
C 1.1366 -0.8349 0.4235
C 2.0000 2.0185 0.3070
H -1.2394 2.4712 -0.7906
H 2.1662 -0.7560 0.0771
C -0.9684 -1.8127 -0.1300
H -0.1965 -3.7637 -1.8313
H -1.4831 -0.0933 1.0859
C -1.1463 -0.2997 0.0710
C 0.4965 1.7396 0.3011
C 1.1690 -0.8739 1.9021
H -1.1989 -1.6437 -2.2441
H -1.8816 0.1147 -0.6178
H 0.1748 3.1017 1.9306
N 0.4988 -2.0206 -0.1358
H -1.1699 1.9987 1.6800
H 0.3067 1.4294 2.4632
H 2.4512 1.7589 -0.6528
H 0.2633 2.5061 -1.7214
C -0.0827 2.0725 1.6771
H 2.5087 1.4560 1.0912
C 0.2521 0.2860 -0.1463
H -0.0231 3.7010 -0.4523
C -0.1663 2.6562 -0.7297
N -1.1889 -3.7051 -1.6414
H -1.6647 -4.0835 -2.4483

Structure: CC(C)(C)[C@@H]1C[C@@H](CN)N[C@@H]1C#N

32
C10H19N3
C -0.3232 0.4930 -1.1614
C -1.9856 0.0583 0.4536
H 1.5286 -1.8607 1.8186
C -0.1437 1.9453 -1.3613
N -3.3445 2.0824 0.3197
C 1.6173 -0.8997 -0.1331
H -4.2447 1.7812 0.6664
C -2.2581 1.4376 1.0533
H 0.8039 0.9044 0.6336
H 2.1271 -2.7576 -1.0940
H 2.9571 0.7858 -0.4263
H -1.3695 2.0624 0.9543
C 2.2294 -1.2852 1.2132
C 1.2313 -2.1705 -0.8889
H 3.1214 -1.8945 1.0637
H -3.3054 3.0861 0.4173
H -2.4561 1.3256 2.1252
H 2.5182 -0.3968 1.7777
H 0.0824 0.0093 -2.0497
H -0.5633 -0.3713 2.0534
H -2.8597 -0.5742 0.6250
H -2.3599 0.7388 -1.4355
H 0.5520 -2.7970 -0.3124
H 0.7548 -1.9520 -1.8448
C 2.6605 -0.1285 -0.9425
H 2.2859 0.1502 -1.9284
N -0.0179 3.0862 -1.5109
H 3.5517 -0.7394 -1.0899
C 0.4101 0.0197 0.1282
C -0.7138 -0.5780 0.9945
N -1.7194 0.0968 -0.9826
H -0.7670 -1.6576 0.8639

Structure: CC(C)(C)[C@@H]1C[C@@H](CN)N[C@H]1C#N

25
C10H9F3OS2
C 1.8759 1.6866 -0.7643
H 1.6308 1.8656 2.1894
H 2.5394 3.2696 1.5485
C -2.4917 -0.6332 -0.3994
H 0.0326 -2.8994 -0.4644
F -3.4506 -3.1430 -1.5900
H 2.1825 2.6789 -1.0913
C 0.4436 1.7251 -0.3211
F -1.9522 -4.2256 -0.4845
C -2.6869 -3.1123 -0.4892
C -0.3423 0.4759 -0.3657
F -3.5196 -3.1779 0.5581
S -0.1924 3.1493 0.1745
C 0.2890 -0.7699 -0.4197
O 2.9822 -0.1853 0.8731
C 2.5995 2.2260 1.8508
C -1.7456 0.5276 -0.3555
H -2.2343 1.4899 -0.3173
C -0.4631 -1.9407 -0.4449
S 3.1643 1.2293 0.4756
C -1.8464 -1.8701 -0.4421
H 3.3458 2.0937 2.6303
H 1.3659 -0.8419 -0.3815
H -3.5715 -0.5869 -0.4020
H 2.0451 0.9687 -1.5674

Structure: C[S@@](=O)CC(=S)c1ccc(C(F)(F)F)cc1

11
CH5N3OS
H -0.9046 -1.0190 0.3813
H 0.0710 1.4531 -1.8843
H 1.0258 -0.6361 2.2556
H -2.4713 1.3267 -0.5545
N -0.0488 -0.5479 0.6166
C 0.5118 0.2882 -0.3030
S -1.9818 0.4316 -1.4324
H 1.6684 -1.4250 1.0009
O 1.6773 0.6316 -0.2776
N 0.7951 -1.2565 1.4899
N -0.3430 0.7533 -1.2925

Structure: NNC(=O)NS